## Conformers (computed, isolated molecules, atoms numbered as in the SMILES, hydrogens last, ±0.1 kcal/mol)

### O=C([C@H]1CNN[C@H]1C(F)F)n1ccnc1

conformer: shape | relative energy (kcal/mol)
1: O1-C2-C3-C4 -34°; N6-C7-C8-F9 63°; O1-C2-N11-C12 0° | 0.00
2: O1-C2-C3-C4 -92°; N6-C7-C8-F9 -77°; O1-C2-N11-C12 177° | 0.29
3: O1-C2-C3-C4 -34°; N6-C7-C8-F9 -178°; O1-C2-N11-C12 -178° | 0.48
4: O1-C2-C3-C4 -10°; N6-C7-C8-F9 59°; O1-C2-N11-C12 -3° | 0.93
5: O1-C2-C3-C4 -31°; N6-C7-C8-F9 -177°; O1-C2-N11-C12 1° | 2.31

### O=C([C@H]1CNN[C@@H]1C(F)F)n1ccnc1

1: O1-C2-C3-C4 -42°; N6-C7-C8-F9 180°; O1-C2-N11-C12 -175° | 0.00
2: O1-C2-C3-C4 -84°; N6-C7-C8-F9 -63°; O1-C2-N11-C12 0° | 1.35
3: O1-C2-C3-C4 -47°; N6-C7-C8-F9 -179°; O1-C2-N11-C12 3° | 1.35
4: O1-C2-C3-C4 -15°; N6-C7-C8-F9 -65°; O1-C2-N11-C12 177° | 3.37

### O=C([C@H]1Cc2[nH]nnc2N1)[C@H]1CCCCc2ccccc21

1: O1-C2-C3-C4 -134°; O1-C2-C11-C12 -34° | 0.00
2: O1-C2-C3-C4 49°; O1-C2-C11-C12 -11° | 0.61
3: O1-C2-C3-C4 -94°; O1-C2-C11-C12 3°; hydrogen bond N10-H···O1 2.21 Å | 1.26
4: O1-C2-C3-C4 -84°; O1-C2-C11-C12 134° | 3.31

### O=C([C@H]1Cc2[nH]nnc2N1)[C@@H]1CCCCc2ccccc21

1: O1-C2-C3-C4 -116°; O1-C2-C11-C12 -24°; hydrogen bond N10-H···O1 2.14 Å | 0.00
2: O1-C2-C3-C4 -106°; O1-C2-C11-C12 22°; hydrogen bond N10-H···O1 2.18 Å | 1.13
3: O1-C2-C3-C4 21°; O1-C2-C11-C12 29° | 1.99
4: O1-C2-C3-C4 -11°; O1-C2-C11-C12 -7° | 2.31
5: O1-C2-C3-C4 22°; O1-C2-C11-C12 119° | 2.62

### O=C([C@H]1Cc2ccccc2O1)[C@@]1(C[C@@H]2CCSS2)CCNCN1

1: O1-C2-C3-C4 37°; O1-C2-C12-C13 -97°; C2-C12-C13-C14 -166°; C12-C13-C14-C15 -162°; C2 on C12 axial; C13 on C12 equatorial | 0.00
2: O1-C2-C3-C4 28°; O1-C2-C12-C13 -77°; C2-C12-C13-C14 -60°; C12-C13-C14-C15 -159°; C2 on C12 axial; C13 on C12 equatorial | 2.04
3: O1-C2-C3-C4 72°; O1-C2-C12-C13 110°; C2-C12-C13-C14 -61°; C12-C13-C14-C15 -163°; C2 on C12 axial; C13 on C12 equatorial | 2.27
4: O1-C2-C3-C4 -41°; O1-C2-C12-C13 -115°; C2-C12-C13-C14 -165°; C12-C13-C14-C15 -160°; C2 on C12 axial; C13 on C12 equatorial | 4.52
5: O1-C2-C3-C4 29°; O1-C2-C12-C13 5°; C2-C12-C13-C14 67°; C12-C13-C14-C15 -146°; C2 on C12 equatorial; C13 on C12 axial | 6.09

### O=C([C@H]1OCCCCc2ncccc21)[C@H]1CCCC[C@H]1Cl

1: O1-C2-C3-O4 -176°; O1-C2-C15-C16 -12°; C2 on C15 equatorial; Cl21 on C20 axial | 0.00
2: O1-C2-C3-O4 -104°; O1-C2-C15-C16 169°; C2 on C15 equatorial; Cl21 on C20 axial | 1.29
3: O1-C2-C3-O4 -94°; O1-C2-C15-C16 168°; C2 on C15 equatorial; Cl21 on C20 axial | 2.18